# Heats of reaction, calculated (gas phase, 298.15 K, ±0.03 eV)

reaction	type	ΔH (eV)
O=S(=O)(CF)NCSCCl + hydrogen chloride (Cl) -> CSCNS(=O)(=O)CF + chlorine (ClCl)	reverse of the chlorination of a saturated carbon	1.143
CSC(Cl)NS(=O)(=O)CF + hydrogen chloride (Cl) -> CSCNS(=O)(=O)CF + chlorine (ClCl)	reverse of the chlorination of a saturated carbon	1.206
CS(=O)CNS(=O)(=O)CF + water (O) -> CSCNS(=O)(=O)CF + hydrogen peroxide (OO)	reverse of the oxidation of the sulfur atom with hydrogen peroxide	2.278
CSC(Cl)NS(=O)(=O)CN + hydrogen chloride (Cl) -> CSCNS(=O)(=O)CN + chlorine (ClCl)	reverse of the chlorination of a saturated carbon	1.246
NCS(=O)(=O)NCSCCl + hydrogen chloride (Cl) -> CSCNS(=O)(=O)CN + chlorine (ClCl)	reverse of the chlorination of a saturated carbon	1.107
CS(=O)CNS(=O)(=O)CN + water (O) -> CSCNS(=O)(=O)CN + hydrogen peroxide (OO)	reverse of the oxidation of the sulfur atom with hydrogen peroxide	2.300
CSC(Cl)NS(=O)(=O)CO + hydrogen chloride (Cl) -> CSCNS(=O)(=O)CO + chlorine (ClCl)	reverse of the chlorination of a saturated carbon	1.264
CSCNS(=O)(=O)C=O + hydrogen ([H][H]) -> CSCNS(=O)(=O)CO	reverse of the loss of hydrogen from the alcohol	-1.126
CS(=O)CNS(=O)(=O)CO + water (O) -> CSCNS(=O)(=O)CO + hydrogen peroxide (OO)	reverse of the oxidation of the sulfur atom with hydrogen peroxide	2.168
CSCNS(=O)(=O)C(O)Cl + hydrogen chloride (Cl) -> CSCNS(=O)(=O)CO + chlorine (ClCl)	reverse of the chlorination of a saturated carbon	1.184
O=S(=O)(CS)NCSCCl + hydrogen chloride (Cl) -> CSCNS(=O)(=O)CS + chlorine (ClCl)	reverse of the chlorination of a saturated carbon	1.143
CSC(Cl)NS(=O)(=O)CS + hydrogen chloride (Cl) -> CSCNS(=O)(=O)CS + chlorine (ClCl)	reverse of the chlorination of a saturated carbon	1.204
CS(=O)CNS(=O)(=O)CS + water (O) -> CSCNS(=O)(=O)CS + hydrogen peroxide (OO)	reverse of the oxidation of the sulfur atom with hydrogen peroxide	2.246
O=S(=O)(CSCCl)NCF + hydrogen chloride (Cl) -> CSCS(=O)(=O)NCF + chlorine (ClCl)	reverse of the chlorination of a saturated carbon	1.064
CS(=O)CS(=O)(=O)NCF + water (O) -> CSCS(=O)(=O)NCF + hydrogen peroxide (OO)	reverse of the oxidation of the sulfur atom with hydrogen peroxide	2.224
CSC(Cl)S(=O)(=O)NCF + hydrogen chloride (Cl) -> CSCS(=O)(=O)NCF + chlorine (ClCl)	reverse of the chlorination of a saturated carbon	0.891
NCNS(=O)(=O)CSCCl + hydrogen chloride (Cl) -> CSCS(=O)(=O)NCN + chlorine (ClCl)	reverse of the chlorination of a saturated carbon	1.101
CS(=O)CS(=O)(=O)NCN + water (O) -> CSCS(=O)(=O)NCN + hydrogen peroxide (OO)	reverse of the oxidation of the sulfur atom with hydrogen peroxide	2.133
CSCS(=O)(=O)NC(N)Cl + hydrogen chloride (Cl) -> CSCS(=O)(=O)NCN + chlorine (ClCl)	reverse of the chlorination of a saturated carbon	1.379
O=S(=O)(CSCCl)NCO + hydrogen chloride (Cl) -> CSCS(=O)(=O)NCO + chlorine (ClCl)	reverse of the chlorination of a saturated carbon	1.029
CSC(Cl)S(=O)(=O)NCO + hydrogen chloride (Cl) -> CSCS(=O)(=O)NCO + chlorine (ClCl)	reverse of the chlorination of a saturated carbon	0.978
CSCS(=O)(=O)NC=O + hydrogen ([H][H]) -> CSCS(=O)(=O)NCO	reverse of the loss of hydrogen from the alcohol	-0.475
CS(=O)CS(=O)(=O)NCO + water (O) -> CSCS(=O)(=O)NCO + hydrogen peroxide (OO)	reverse of the oxidation of the sulfur atom with hydrogen peroxide	2.277
O=S(=O)(CSCCl)NCS + hydrogen chloride (Cl) -> CSCS(=O)(=O)NCS + chlorine (ClCl)	reverse of the chlorination of a saturated carbon	1.167
CSC(Cl)S(=O)(=O)NCS + hydrogen chloride (Cl) -> CSCS(=O)(=O)NCS + chlorine (ClCl)	reverse of the chlorination of a saturated carbon	0.970
CS(=O)CS(=O)(=O)NCS + water (O) -> CSCS(=O)(=O)NCS + hydrogen peroxide (OO)	reverse of the oxidation of the sulfur atom with hydrogen peroxide	2.142
acetonitrile (CC#N) + CNS(=O)(=O)CN -> N#CCNS(=O)(=O)CN + methane (C)	reverse of the exchange of groups with methane	0.042
N#CC(Cl)NS(=O)(=O)CN + hydrogen chloride (Cl) -> N#CCNS(=O)(=O)CN + chlorine (ClCl)	reverse of the chlorination of a saturated carbon	1.027
hydrogen cyanide (C#N) + CCNS(=O)(=O)CN -> N#CCNS(=O)(=O)CN + methane (C)	reverse of the exchange of groups with methane	-0.188
NCS(=O)(=O)NCC(N)=O -> N#CCNS(=O)(=O)CN + water (O)	reverse of the addition of water to the C≡N bond	0.948
N#CCNS(=O)(=O)C(O)Cl + hydrogen chloride (Cl) -> N#CCNS(=O)(=O)CO + chlorine (ClCl)	reverse of the chlorination of a saturated carbon	1.111
hydrogen cyanide (C#N) + CCNS(=O)(=O)CO -> N#CCNS(=O)(=O)CO + methane (C)	reverse of the exchange of groups with methane	-0.181
NC(=O)CNS(=O)(=O)CO -> N#CCNS(=O)(=O)CO + water (O)	reverse of the addition of water to the C≡N bond	1.050
acetonitrile (CC#N) + CNS(=O)(=O)CO -> N#CCNS(=O)(=O)CO + methane (C)	reverse of the exchange of groups with methane	0.085
NC(=O)CNS(=O)(=O)CS -> N#CCNS(=O)(=O)CS + water (O)	reverse of the addition of water to the C≡N bond	0.917
N#CCNS(=O)(=O)C(S)Cl + hydrogen chloride (Cl) -> N#CCNS(=O)(=O)CS + chlorine (ClCl)	reverse of the chlorination of a saturated carbon	0.906
N#CC(Cl)NS(=O)(=O)CS + hydrogen chloride (Cl) -> N#CCNS(=O)(=O)CS + chlorine (ClCl)	reverse of the chlorination of a saturated carbon	0.986
acetonitrile (CC#N) + CNS(=O)(=O)CS -> N#CCNS(=O)(=O)CS + methane (C)	reverse of the exchange of groups with methane	0.055
hydrogen cyanide (C#N) + CCS(=O)(=O)NCF -> N#CCS(=O)(=O)NCF + methane (C)	reverse of the exchange of groups with methane	-0.112
NC(=O)CS(=O)(=O)NCF -> N#CCS(=O)(=O)NCF + water (O)	reverse of the addition of water to the C≡N bond	0.967
N#CCS(=O)(=O)NC(F)Cl + hydrogen chloride (Cl) -> N#CCS(=O)(=O)NCF + chlorine (ClCl)	reverse of the chlorination of a saturated carbon	1.158
N#CC(Cl)S(=O)(=O)NCF + hydrogen chloride (Cl) -> N#CCS(=O)(=O)NCF + chlorine (ClCl)	reverse of the chlorination of a saturated carbon	0.807